## Computed enthalpies of isomers (gas phase, 298.15 K)

### C6H15BN2O3 (±0.9 kJ/mol)

| isomer | ΔH relative to the lowest isomer listed (kJ/mol) |
| --- | --- |
| N[C@H]1C[C@H](B(O)O)[C@@H](CCO)N1 | 18.6 |
| N[C@H]1C[C@H](B(O)O)[C@H](CCO)N1 | 15.1 |
| N[C@H]1C[C@@H](B(O)O)[C@@H](CCO)N1 | 0.0 |
| N[C@H]1C[C@@H](B(O)O)[C@H](CCO)N1 | 6.7 |

### C19H24N2OS (±1.4 kJ/mol)

| isomer | ΔH relative to the lowest isomer listed (kJ/mol) |
| --- | --- |
| C[C@H](c1cc2[nH]ncc2c2c1CCCC2)[C@H]1C[C@H]2SCC[C@H]2O1 | 3.2 |
| C[C@H](c1cc2[nH]ncc2c2c1CCCC2)[C@H]1C[C@H]2SCC[C@@H]2O1 | 50.0 |
| C[C@H](c1cc2[nH]ncc2c2c1CCCC2)[C@H]1C[C@@H]2SCC[C@H]2O1 | 49.0 |
| C[C@H](c1cc2[nH]ncc2c2c1CCCC2)[C@H]1C[C@@H]2SCC[C@@H]2O1 | 0.0 |

### C10H15NO4 (±1 kJ/mol)

| isomer | ΔH relative to the lowest isomer listed (kJ/mol) |
| --- | --- |
| COC(=O)[C@H]1C[C@@H](NC(C)=O)CCC1=O | 0.0 |
| COC(=O)[C@H]1C[C@H](NC(C)=O)CCC1=O | 3.3 |

### C14H15ClF2N4OS (±1.4 kJ/mol)

| isomer | ΔH relative to the lowest isomer listed (kJ/mol) |
| --- | --- |
| CC(C)(C)c1c(CCO)c(F)cc(Cl)c1/N=C(\F)c1nnsn1 | 0.2 |
| CC(C)(C)c1c(CCO)c(F)cc(Cl)c1/N=C(/F)c1nnsn1 | 0.0 |

### C14H22ClFN2P2 (±1.3 kJ/mol)

| isomer | ΔH relative to the lowest isomer listed (kJ/mol) |
| --- | --- |
| CN(CCl)c1cnc2c(c1F)CC[C@H]2[P@](C)CP(C)C | 1.2 |
| CN(CCl)c1cnc2c(c1F)CC[C@H]2[P@@](C)CP(C)C | 0.0 |

### C13H21NO (±1 kJ/mol)

| isomer | ΔH relative to the lowest isomer listed (kJ/mol) |
| --- | --- |
| C=C[C@]12CCNC[C@@H]1CC[C@H](C=O)CC2 | 4.5 |
| C=C[C@]12CCNC[C@H]1CC[C@@H](C=O)CC2 | 11.3 |
| C=C[C@]12CCNC[C@@H]1CC[C@@H](C=O)CC2 | 2.1 |
| C=C[C@]12CCNC[C@H]1CC[C@H](C=O)CC2 | 0.0 |

### C9H11NOS2 (±2 kJ/mol)

| isomer | ΔH relative to the lowest isomer listed (kJ/mol) |
| --- | --- |
| C[S@](=O)C(=S)Cc1ccc(N)cc1 | 94.7 |
| CSCSC(=O)Cc1ccncc1 | 0.0 |

### C6H11BO4 (±0.9 kJ/mol)

| isomer | ΔH relative to the lowest isomer listed (kJ/mol) |
| --- | --- |
| C=C[C@H](OC)O/C=C/B(O)O | 9.6 |
| C=C[C@H](OC)O/C=C\B(O)O | 0.0 |